Distorted molecules, calculated positions (bohr), relaxed positions (bohr), forces (hartree/bohr, ±0.00018) and work on the way back, half of force times distance (hartree). Atoms in the order of the SMILES, hydrogens last

CC(C)CC(=O)/C=C\c1ccc([N+](=O)[O-])cc1

32
positions, relaxed positions, forces, work
C -3.714 3.201 0.246 -3.673 3.175 0.262 -0.0277 -0.0153 -0.0031 -0.0004
C -1.385 4.845 0.992 -1.411 4.795 1.004 -0.0345 -0.0231 -0.0254 0.0009
C -1.385 5.232 3.743 -1.431 5.320 3.835 -0.0287 0.0247 0.0524 0.0042
C 0.969 3.473 0.321 1.068 3.531 0.265 0.0371 0.0313 -0.0341 0.0037
C 1.565 3.395 -2.536 1.555 3.396 -2.545 0.0311 -0.0514 0.0761 -0.0005
O 0.458 4.557 -4.025 0.351 4.609 -4.075 -0.0494 0.0538 -0.0632 0.0056
C 3.796 1.897 -3.310 3.783 1.880 -3.409 0.0029 0.0312 -0.0112 0.0003
C 4.189 -0.509 -3.025 4.180 -0.591 -3.033 -0.0139 -0.0683 0.0308 0.0027
C 2.458 -2.466 -1.753 2.432 -2.373 -1.812 0.0298 0.0269 -0.0159 0.0013
C 3.448 -4.391 -0.257 3.397 -4.310 -0.292 -0.0238 0.0159 -0.0024 0.0013
C 1.725 -5.952 0.996 1.797 -6.003 0.906 0.0617 -0.0423 0.0009 0.0033
C -0.773 -5.902 0.454 -0.786 -5.756 0.533 0.0192 0.0500 -0.0145 0.0030
N -2.372 -7.511 1.675 -2.497 -7.550 1.779 -0.0569 -0.0551 0.0395 0.0067
O -1.559 -9.123 3.121 -1.547 -9.183 3.109 0.0226 -0.0026 0.0032 0.0002
O -4.656 -7.347 1.343 -4.761 -7.301 1.407 -0.0092 0.0152 -0.0147 0.0004
C -1.714 -3.954 -1.007 -1.807 -3.894 -0.998 -0.0295 -0.0135 -0.0011 0.0010
C -0.120 -2.334 -2.118 -0.179 -2.208 -2.176 -0.0028 0.0773 -0.0524 0.0065
H -3.672 1.248 1.188 -3.602 1.353 1.231 0.0014 0.0284 -0.0099 0.0013
H -5.571 4.149 0.839 -5.433 4.103 0.793 0.0274 -0.0124 -0.0056 0.0023
H -3.940 2.825 -1.858 -3.722 2.840 -1.768 0.0090 0.0082 0.0248 0.0022
H -1.643 6.615 -0.104 -1.530 6.585 -0.015 0.0108 -0.0074 0.0099 0.0012
H -1.421 3.526 4.977 -1.292 3.559 4.900 0.0039 0.0052 -0.0172 0.0010
H -3.106 6.307 4.371 -3.178 6.255 4.395 0.0111 -0.0092 -0.0076 -0.0003
H 0.151 6.421 4.409 0.147 6.524 4.390 0.0070 -0.0011 -0.0022 0.0000
H 2.638 4.552 1.003 2.674 4.586 1.041 -0.0055 -0.0001 0.0003 -0.0001
H 1.255 1.705 1.204 1.213 1.638 1.079 -0.0061 -0.0239 0.0077 0.0004
H 5.169 2.947 -4.394 5.162 2.951 -4.479 0.0024 0.0038 0.0002 0.0000
H 5.938 -1.331 -3.596 5.934 -1.398 -3.718 0.0112 -0.0020 -0.0083 0.0006
H 5.450 -4.482 -0.086 5.417 -4.473 -0.032 0.0103 -0.0073 0.0082 0.0000
H 2.510 -7.581 2.064 2.507 -7.494 2.100 -0.0109 0.0175 -0.0029 0.0007
H -3.685 -3.728 -1.313 -3.825 -3.793 -1.260 -0.0132 -0.0040 0.0005 0.0011
H -0.843 -0.607 -3.463 -0.943 -0.778 -3.420 0.0133 -0.0503 0.0374 0.0044

Sum of the work: 0.0548 hartree. Energy above the relaxed shape: 0.0549 hartree

COC(=O)CO/C=C\OC(C)=O

22
positions, relaxed positions, forces, work
C -0.393 -2.306 4.356 -0.393 -2.306 4.356 0.0026 0.0067 0.0062 0.0000
O 0.595 -2.822 1.888 0.595 -2.822 1.888 -0.0790 -0.0825 0.0060 0.0000
C 2.252 -1.603 0.894 2.427 -1.267 1.149 0.1146 0.2094 0.1473 0.0640
O 3.304 0.405 2.423 3.304 0.405 2.423 -0.0463 -0.0970 -0.0820 0.0000
C 3.381 -1.843 -1.487 3.381 -1.843 -1.487 0.0061 -0.0253 -0.0521 0.0000
O 1.876 -3.519 -2.915 1.876 -3.519 -2.915 0.0000 -0.0120 -0.0217 0.0000
C -0.417 -2.729 -3.741 -0.417 -2.729 -3.741 -0.0007 -0.0005 -0.0020 0.0000
C -1.682 -0.588 -3.348 -1.682 -0.588 -3.348 0.0001 0.0018 0.0010 0.0000
O -0.713 1.393 -1.935 -0.713 1.393 -1.935 0.0000 -0.0022 -0.0023 0.0000
C -2.428 2.941 -0.798 -2.428 2.941 -0.798 0.0008 0.0028 0.0015 0.0000
C -1.092 5.014 0.584 -1.092 5.014 0.584 -0.0006 0.0000 0.0000 0.0000
O -4.668 2.629 -0.943 -4.668 2.629 -0.943 -0.0006 -0.0010 -0.0003 0.0000
H 1.102 -2.400 5.759 1.102 -2.400 5.759 0.0015 0.0009 -0.0031 0.0000
H -1.246 -0.437 4.396 -1.246 -0.437 4.396 0.0027 -0.0004 -0.0024 0.0000
H -1.806 -3.748 4.689 -1.806 -3.748 4.689 0.0006 -0.0010 -0.0029 0.0000
H 3.652 -0.047 -2.450 3.652 -0.047 -2.450 -0.0021 0.0013 0.0065 0.0000
H 5.208 -2.769 -1.291 5.208 -2.769 -1.291 0.0002 0.0007 0.0008 0.0000
H -1.301 -4.152 -4.901 -1.301 -4.152 -4.901 -0.0001 -0.0001 0.0000 0.0000
H -3.541 -0.316 -4.127 -3.541 -0.316 -4.127 -0.0005 -0.0003 -0.0002 0.0000
H 0.400 4.226 1.759 0.400 4.226 1.759 0.0011 -0.0013 -0.0001 0.0000
H -2.446 6.060 1.711 -2.446 6.060 1.711 -0.0003 0.0001 -0.0003 0.0000
H -0.212 6.272 -0.785 -0.212 6.272 -0.785 0.0001 -0.0001 0.0000 0.0000

Sum of the work: 0.0640 hartree. Energy above the relaxed shape: 0.0740 hartree

CP(C)/C=C\C=N/C(C)(C)C

29
positions, relaxed positions, forces, work
C -3.961 -3.250 -3.436 -3.980 -3.225 -3.447 0.0105 0.0052 -0.0184 0.0001
P -4.852 0.053 -3.503 -4.940 0.117 -3.404 -0.0088 0.0216 0.0052 0.0013
C -5.381 0.781 -6.900 -5.412 0.606 -6.807 -0.0074 -0.1489 0.0087 0.0135
C -1.829 1.623 -3.190 -1.866 1.635 -3.108 0.0024 -0.0118 0.0532 0.0021
C -0.473 1.607 -0.918 -0.404 1.632 -1.028 0.0665 0.0675 -0.1050 0.0089
C -1.092 0.525 1.324 -1.213 0.395 1.320 -0.0578 -0.0561 0.0423 0.0071
N -0.020 -0.358 3.298 -0.001 -0.225 3.310 0.0362 0.0296 0.0026 0.0023
C 2.742 0.222 3.687 2.734 0.169 3.640 0.0043 -0.0167 -0.0350 0.0012
C 3.430 3.032 3.886 3.338 2.985 3.845 -0.0501 -0.0248 0.0016 0.0029
C 4.359 -1.160 1.578 4.276 -1.114 1.561 -0.0509 0.0359 -0.0263 0.0032
C 3.313 -1.073 6.053 3.387 -1.088 6.155 -0.0076 -0.0254 0.0441 0.0022
H -2.538 -3.508 -4.898 -2.474 -3.574 -4.806 0.0044 -0.0069 0.0021 0.0005
H -5.592 -4.321 -3.962 -5.618 -4.374 -3.935 -0.0109 -0.0097 -0.0001 0.0004
H -3.261 -3.843 -1.615 -3.336 -3.783 -1.572 0.0010 0.0005 0.0046 0.0001
H -7.179 -0.418 -7.406 -7.095 -0.412 -7.405 0.0306 0.0297 0.0053 0.0014
H -5.668 2.604 -7.009 -5.719 2.609 -7.179 -0.0146 0.0942 -0.0151 0.0019
H -3.830 -0.054 -8.054 -3.802 -0.052 -7.916 -0.0090 0.0152 0.0045 0.0002
H -1.218 2.726 -4.783 -1.187 2.649 -4.759 0.0091 0.0021 -0.0016 0.0000
H 1.464 2.585 -1.095 1.394 2.595 -1.090 -0.0327 -0.0132 0.0043 0.0011
H -3.051 -0.055 1.340 -3.230 -0.041 1.363 -0.0142 0.0007 -0.0015 0.0013
H 3.017 3.957 2.181 3.015 3.995 2.086 0.0017 0.0141 -0.0254 0.0015
H 5.298 3.245 4.412 5.315 3.237 4.376 0.0391 0.0051 0.0099 0.0001
H 2.189 3.897 5.250 2.166 3.844 5.303 -0.0015 0.0035 0.0108 0.0002
H 3.723 -3.079 1.504 3.757 -3.105 1.429 -0.0003 -0.0124 -0.0024 0.0002
H 4.050 -0.260 -0.361 3.997 -0.258 -0.285 0.0014 -0.0139 0.0261 0.0009
H 6.297 -1.051 1.886 6.283 -1.004 2.020 0.0347 0.0003 0.0135 0.0007
H 3.015 -3.149 5.992 2.937 -3.095 6.081 -0.0047 0.0135 -0.0026 0.0004
H 2.290 -0.307 7.695 2.283 -0.243 7.672 -0.0056 -0.0032 -0.0087 0.0000
H 5.208 -0.846 6.590 5.392 -0.869 6.583 0.0339 0.0043 0.0034 0.0031

Sum of the work: 0.0587 hartree. Energy above the relaxed shape: 0.0577 hartree